Isomers (calculated, gas phase, 298.15 K)

C5H6N2O (±0.8 kJ/mol)

| isomer | enthalpy above the lowest of these (kJ/mol) |
| --- | --- |
| O/N=C\c1cc[nH]c1 | 0 |
| O/N=C/c1cc[nH]c1 | 2 |

C11H11NO2 (±3 kJ/mol)

| isomer | enthalpy above the lowest of these (kJ/mol) |
| --- | --- |
| COc1cc2ccncc2cc1OC | 0 |
| COc1ccc([C@@H](O)/C=C/C#N)cc1 | 49 |

C3H6OS2 (±0.7 kJ/mol)

| isomer | enthalpy above the lowest of these (kJ/mol) |
| --- | --- |
| O[C@@H](S)/C=C/S | 0 |
| O[C@@H](S)/C=C\S | 2 |

C10H10F3NO2 (±1.1 kJ/mol)

| isomer | enthalpy above the lowest of these (kJ/mol) |
| --- | --- |
| COc1ccc(C/N=C\OC(F)(F)F)cc1 | 0 |
| COc1ccc(C/N=C/OC(F)(F)F)cc1 | 0 |

C7H11N5O (±1 kJ/mol)

| isomer | enthalpy above the lowest of these (kJ/mol) |
| --- | --- |
| CCc1c(NN)cnnc1/C=N/O | 0 |
| CCc1c(NN)cnnc1/C=N\O | 12 |

C11H20N2O3P2 (±1.2 kJ/mol)

| isomer | enthalpy above the lowest of these (kJ/mol) |
| --- | --- |
| CP(C)[C@@H]1N[C@](O)(P(C)C)[C@@H](C#N)C[C@@H]1C(=O)O | 0 |
| CP(C)[C@@H]1N[C@@](O)(P(C)C)[C@H](C#N)C[C@H]1C(=O)O | 2 |
| CP(C)[C@@H]1N[C@@](O)(P(C)C)[C@H](C#N)C[C@@H]1C(=O)O | 6 |
| CP(C)[C@@H]1N[C@@](O)(P(C)C)[C@@H](C#N)C[C@H]1C(=O)O | 6 |

C17H21NS2 (±1.3 kJ/mol)

| isomer | enthalpy above the lowest of these (kJ/mol) |
| --- | --- |
| C[C@@H](c1ccccc1)[C@H]1CC[C@@H](SCc2cncs2)C1 | 0 |
| C[C@@H](c1ccccc1)[C@H]1CC[C@H](SCc2cncs2)C1 | 1 |
| C[C@@H](c1ccccc1)[C@@H]1CC[C@@H](SCc2cncs2)C1 | 3 |
| C[C@@H](c1ccccc1)[C@@H]1CC[C@H](SCc2cncs2)C1 | 3 |

C13H15F3O2 (±3 kJ/mol)

| isomer | enthalpy above the lowest of these (kJ/mol) |
| --- | --- |
| CC[C@@H](Cc1ccc(C(F)(F)F)cc1)OC(C)=O | 0 |
| OC(O)(Cc1ccc(C(F)(F)F)cc1)C1CCC1 | 97 |
| OC(O)(CC1CCC1)c1ccc(C(F)(F)F)cc1 | 110 |